Electron affinities of radicals, computed (isolated molecules, 298.15 K, machine-learned potential, ±0.6 kcal/mol):

radical: anion, electron affinity (kcal/mol)
- [CH2]S(=O)(=O)c1oc(C)cc1C1CC1: [CH2-]S(=O)(=O)c1oc(C)cc1C1CC1, 54.0
- Clc1snc2c1CCC2C[N]c1cccc2ncccc12: Clc1snc2c1CCC2C[N-]c1cccc2ncccc12, 50.6
- NCC1CC[C](C(=O)Nc2cnc(C(F)(F)F)nc2)C1: NCC1CC[C-](C(=O)Nc2cnc(C(F)(F)F)nc2)C1, 52.2
- NCC1CCC(C(=O)[N]c2cnc(C(F)(F)F)nc2)C1: NCC1CCC(C(=O)[N-]c2cnc(C(F)(F)F)nc2)C1, 87.4
- [O]C(=O)C(F)Cc1ccccc1: O=C([O-])C(F)Cc1ccccc1, 89.0
- O=C(O)[C](F)Cc1ccccc1: O=C(O)[C-](F)Cc1ccccc1, 41.0